## Calculated isomers (gas phase, 298.15 K)

### C11H13N (±0.02 eV)

isomer: enthalpy above the lowest of these (eV)
C=CC/C=C/c1ccc(N)cc1: 0.000
c1cc(C2CC2)ncc1C1CC1: 0.749
N#CC/C=C/C=C/C=C/C1CC1: 1.539

### C13H18 (±0.01 eV)

Cc1ccc(C/C=C/C(C)C)cc1: 0.000
Cc1ccc(C/C=C\C(C)C)cc1: 0.057